## Enthalpies of homolysis, computed (isolated molecules, 298.15 K, ±0.5 kcal/mol)

### CC(=O)Oc1ccncc1F

bond: radicals formed, enthalpy of homolysis (kcal/mol)
C-F: CC(=O)Oc1[c]cncc1 + fluorine atom ([F]), 123.7
C-H: CC(=O)Oc1[c]cncc1F + hydrogen atom ([H]), 115.0
C-H: CC(=O)Oc1c[c]ncc1F + hydrogen atom ([H]), 108.6
C-H: CC(=O)Oc1ccn[c]c1F + hydrogen atom ([H]), 108.4
C-O: CC([O])=O + Fc1[c]ccnc1, 99.7
C-H: [CH2]C(=O)Oc1ccncc1F + hydrogen atom ([H]), 98.7
C-C: methyl radical ([CH3]) + O=[C]Oc1ccncc1F, 95.5
C-O: acetyl radical (C[C]=O) + [O]c1ccncc1F, 80.3

### CS(=O)(=O)c1ncccc1C(=O)O

C-H: CS(=O)(=O)c1ncc[c]c1C(=O)O + hydrogen atom ([H]), 115.0
C-H: CS(=O)(=O)c1nc[c]cc1C(=O)O + hydrogen atom ([H]), 114.3
O-H: CS(=O)(=O)c1ncccc1C([O])=O + hydrogen atom ([H]), 111.6
C-H: CS(=O)(=O)c1n[c]ccc1C(=O)O + hydrogen atom ([H]), 109.3
C-O: CS(=O)(=O)c1ncccc1[C]=O + hydroxyl radical ([OH]), 108.8
C-H: [CH2]S(=O)(=O)c1ncccc1C(=O)O + hydrogen atom ([H]), 105.2
C-C: CS(=O)(=O)c1[c]cccn1 + O=[C]O, 103.0
C-S: methyl radical ([CH3]) + O=C(O)c1cccnc1[S](=O)=O, 73.9
C-S: C[S](=O)=O + O=C(O)c1[c]nccc1, 71.3

### CC(=O)CC=CC(=O)CC(N)=O

N-H: CC(=O)CC=CC(=O)CC([NH])=O + hydrogen atom ([H]), 115.2
C-H: CC(=O)CC=[C]C(=O)CC(N)=O + hydrogen atom ([H]), 109.1
C-H: CC(=O)C[C]=CC(=O)CC(N)=O + hydrogen atom ([H]), 107.7
C-N: CC(=O)CC=CC(=O)C[C]=O + amino radical ([NH2]), 102.0
C-C: [CH]=CCC(C)=O + NC(=O)C[C]=O, 98.5
C-H: [CH2]C(=O)CC=CC(=O)CC(N)=O + hydrogen atom ([H]), 96.1
C-C: [CH2]C(C)=O + [CH]=CC(=O)CC(N)=O, 95.8
C-H: CC(=O)CC=CC(=O)[CH]C(N)=O + hydrogen atom ([H]), 91.7
C-C: methyl radical ([CH3]) + NC(=O)CC(=O)C=CC[C]=O, 85.9
C-C: [CH2]C(=O)C=CCC(C)=O + N[C]=O, 83.0
C-C: CC(=O)CC=C[C]=O + [CH2]C(N)=O, 81.7
C-H: CC(=O)[CH]C=CC(=O)CC(N)=O + hydrogen atom ([H]), 81.3
C-C: acetyl radical (C[C]=O) + [CH2]C=CC(=O)CC(N)=O, 66.4

### O=c1cc(CCO)[nH]c(=O)[nH]1

N-H: O=C1C=C(CCO)NC(=O)[N]1 + hydrogen atom ([H]), 121.7
C-H: O=c1[c]c(CCO)[nH]c(=O)[nH]1 + hydrogen atom ([H]), 119.2
C-C: O=c1c[c][nH]c(=O)[nH]1 + [CH2]CO, 108.9
O-H: [O]CCc1cc(=O)[nH]c(=O)[nH]1 + hydrogen atom ([H]), 106.5
N-H: O=C1C=C(CCO)[N]C(=O)N1 + hydrogen atom ([H]), 102.0
C-O: [CH2]Cc1cc(=O)[nH]c(=O)[nH]1 + hydroxyl radical ([OH]), 96.5
C-H: O=c1cc(C[CH]O)[nH]c(=O)[nH]1 + hydrogen atom ([H]), 95.7
C-H: O=c1cc([CH]CO)[nH]c(=O)[nH]1 + hydrogen atom ([H]), 89.7
C-C: [CH2]c1cc(=O)[nH]c(=O)[nH]1 + [CH2]O, 77.5